# Bonds broken and formed, calculated (gas phase, 298.15 K, bond dissociation enthalpies in kJ/mol, machine-learned potential, ±2 kJ/mol)

CC1CC(=O)OC1=O + F → O=C1CC(F)C(=O)O1 + C: ΔH 63.4 kJ/mol
  broken: C-C in CC1CC(=O)OC1=O 353.4, F-H in F 570.3
  formed: C-F in O=C1CC(F)C(=O)O1 422.3, C-H in C 438.0